## Conformers (calculated, isolated molecules, atoms numbered as in the SMILES, hydrogens last, ±0.1 kcal/mol)

### O=C[C@@H](/C=C/C(F)(F)F)OC(F)(F)F

conformer: shape | energy above the lowest (kcal/mol)
1: O1-C2-C3-C4 72°; C2-C3-C4-C5 122°; C4-C5-C6-F7 -1°; C2-C3-O10-C11 88°; C3-O10-C11-F12 -56° | 0.00
2: O1-C2-C3-C4 77°; C2-C3-C4-C5 -30°; C4-C5-C6-F7 -1°; C2-C3-O10-C11 88°; C3-O10-C11-F12 65° | 1.41
3: O1-C2-C3-C4 36°; C2-C3-C4-C5 -112°; C4-C5-C6-F7 121°; C2-C3-O10-C11 143°; C3-O10-C11-F12 -62° | 1.91
4: O1-C2-C3-C4 -123°; C2-C3-C4-C5 122°; C4-C5-C6-F7 121°; C2-C3-O10-C11 98°; C3-O10-C11-F12 -54° | 1.99
5: O1-C2-C3-C4 -117°; C2-C3-C4-C5 -101°; C4-C5-C6-F7 1°; C2-C3-O10-C11 97°; C3-O10-C11-F12 -174° | 2.69

### C=CC/C=C\C(=O)OCC=C

1: C1-C2-C3-C4 -114°; C2-C3-C4-C5 -93°; C4-C5-C6-O7 9°; C5-C6-O8-C9 180°; C6-O8-C9-C10 80° | 0.00
2: C1-C2-C3-C4 -113°; C2-C3-C4-C5 -93°; C4-C5-C6-O7 13°; C5-C6-O8-C9 -180°; C6-O8-C9-C10 -178° | 0.11
3: C1-C2-C3-C4 114°; C2-C3-C4-C5 93°; C4-C5-C6-O7 -13°; C5-C6-O8-C9 180°; C6-O8-C9-C10 180° | 0.14
4: C1-C2-C3-C4 -116°; C2-C3-C4-C5 104°; C4-C5-C6-O7 -4°; C5-C6-O8-C9 179°; C6-O8-C9-C10 179° | 0.63
5: C1-C2-C3-C4 115°; C2-C3-C4-C5 -103°; C4-C5-C6-O7 4°; C5-C6-O8-C9 -179°; C6-O8-C9-C10 179° | 0.65

### CC(=O)N[C@@H](C)CC1CC1

1: C1-C2-N4-C5 177°; C2-N4-C5-C6 159°; N4-C5-C7-C8 169°; C5-C7-C8-C9 -77° | 0.00
2: C1-C2-N4-C5 174°; C2-N4-C5-C6 143°; N4-C5-C7-C8 58°; C5-C7-C8-C9 -91° | 0.22
3: C1-C2-N4-C5 -175°; C2-N4-C5-C6 78°; N4-C5-C7-C8 -59°; C5-C7-C8-C9 160° | 0.28
4: C1-C2-N4-C5 172°; C2-N4-C5-C6 161°; N4-C5-C7-C8 -61°; C5-C7-C8-C9 156° | 0.47
5: C1-C2-N4-C5 -175°; C2-N4-C5-C6 80°; N4-C5-C7-C8 65°; C5-C7-C8-C9 154° | 0.49

### OCc1ccc(Br)cc1Cl

1: H11-O1-C2-C3 69°; O1-C2-C3-C4 107° | 0.00
2: H11-O1-C2-C3 179°; O1-C2-C3-C4 -1° | 0.10